## Computed reaction thermochemistry (isolated molecules, 298.15 K, from a machine-learned potential, ±4 kJ/mol)

| reaction | type | heat of reaction (kJ/mol) |
| --- | --- | --- |
| CC(C)CNS(=O)(=O)c1cccc(Cl)c1 + O[N+](=O)[O-] ⇌ CC(C)CNS(=O)(=O)c1cc(Cl)ccc1[N+](=O)[O-] + O | nitration of the aromatic ring with nitric acid | -101.2 |
| CC(C)CNS(=O)(=O)c1cccc(F)c1 + ClCl ⇌ CC(CCl)CNS(=O)(=O)c1cccc(F)c1 + Cl | chlorination of a saturated carbon | -123.9 |
| CC(C)CNS(=O)(=O)c1cccc(S(C)(=O)=O)c1 + ClCl ⇌ CC(C)CNS(=O)(=O)c1ccc(Cl)c(S(C)(=O)=O)c1 + Cl | chlorination of the aromatic ring | -104.6 |
| CC(C)CNS(=O)(=O)c1cccc(S)c1 + O[N+](=O)[O-] ⇌ CC(C)CNS(=O)(=O)c1ccc([N+](=O)[O-])c(S)c1 + O | nitration of the aromatic ring with nitric acid | -106.1 |
| CC(C)c1cccc(S(=O)(=O)NCC#N)c1 + O ⇌ CC(C)c1cccc(S(=O)(=O)NCC(N)=O)c1 | addition of water to the C≡N bond | -91.3 |
| CC(C)c1cccc(S(=O)(=O)NCC(=O)O)c1 + C ⇌ CCC + Cc1cccc(S(=O)(=O)NCC(=O)O)c1 | exchange of groups with methane | 18.3 |